**Geometry (calculated, gas phase, Å, at the energy minimum)**

CS[C@@H]1C(=O)N[C@@H]1[C@H]1CO1, C6H9NO2S

19
CS[C@@H]1C(=O)N[C@@H]1[C@H]1CO1 C6H9NO2S
C 2.1739 1.8220 1.0217
S 1.5660 0.6290 -0.1867
C -0.1849 0.9813 0.0033
C -0.8345 0.4383 1.2932
O -0.6703 0.6078 2.4711
N -1.6884 -0.3440 0.5674
C -1.1618 0.0224 -0.7416
C -0.5670 -1.1179 -1.5166
C -0.0461 -2.3087 -0.8592
O -1.3385 -2.3210 -1.4864
H 1.9326 2.8364 0.7115
H 3.2540 1.7064 1.0584
H 1.7470 1.6137 1.9986
H -0.3844 2.0376 -0.1697
H -2.3733 -1.0317 0.8352
H -1.8882 0.5480 -1.3624
H -0.1818 -0.8569 -2.4964
H 0.7094 -2.8965 -1.3619
H -0.0637 -2.3660 0.2206

Rotational constants (GHz): 1.791, 0.927, 0.711

CS[C@@H]1C(=O)N[C@H]1[C@@H]1CO1, C6H9NO2S

19
CS[C@@H]1C(=O)N[C@H]1[C@@H]1CO1 C6H9NO2S
C 3.0672 1.1711 -0.4829
S 1.3979 1.5769 -1.0306
C 0.5011 0.3432 -0.0908
C 0.6790 -1.1097 -0.5783
O 1.6018 -1.8726 -0.6745
N -0.6498 -1.1989 -0.8894
C -0.9783 0.1764 -0.5307
C -2.0108 0.3177 0.5472
C -2.2687 -0.7481 1.5100
O -3.1556 -0.5207 0.4047
H 3.1702 1.3410 0.5866
H 3.7388 1.8390 -1.0163
H 3.3030 0.1390 -0.7259
H 0.6390 0.4719 0.9826
H -1.1805 -1.8994 -1.3801
H -1.2398 0.7931 -1.3925
H -2.2359 1.3398 0.8341
H -2.6799 -0.4947 2.4778
H -1.6986 -1.6652 1.4490

Rotational constants (GHz): 2.189, 0.720, 0.609

CS[C@@H]1C(=O)N[C@H]1[C@H]1CO1, C6H9NO2S

19
CS[C@@H]1C(=O)N[C@H]1[C@H]1CO1 C6H9NO2S
C -0.9908 2.4984 -0.8037
S -2.0371 1.0679 -0.4800
C -0.9600 0.1398 0.5980
C -0.1503 0.9229 1.6592
O -0.4063 1.7051 2.5313
N 1.0194 0.3925 1.1858
C 0.4213 -0.3480 0.0741
C 0.6552 -1.8214 0.0991
C 0.6336 -2.5960 -1.1389
O 1.8727 -2.2600 -0.5080
H -0.0727 2.2151 -1.3143
H -1.5637 3.1538 -1.4545
H -0.7645 3.0208 0.1231
H -1.5568 -0.6582 1.0386
H 1.9782 0.5626 1.4403
H 0.6828 0.0547 -0.9054
H 0.4207 -2.3190 1.0351
H 0.3735 -3.6451 -1.1047
H 0.4452 -2.0859 -2.0750

Rotational constants (GHz): 1.772, 0.788, 0.627

O=C(Nc1ccccc1)c1ccc2ccccc2c1, C17H13NO

32
O=C(Nc1ccccc1)c1ccc2ccccc2c1 C17H13NO
O -0.5656 0.0761 -2.5476
C -0.1612 -0.0459 -1.4057
N 1.1480 -0.2612 -1.0733
C 2.2617 -0.3539 -1.9253
C 3.4672 -0.7596 -1.3472
C 4.6170 -0.8569 -2.1149
C 4.5789 -0.5525 -3.4717
C 3.3785 -0.1500 -4.0425
C 2.2159 -0.0457 -3.2852
C -1.0980 0.0219 -0.2395
C -2.4525 -0.3094 -0.4878
C -3.3734 -0.2587 0.5219
C -2.9984 0.1412 1.8297
C -3.9314 0.2071 2.8926
C -3.5382 0.6080 4.1435
C -2.1935 0.9639 4.3891
C -1.2697 0.9111 3.3778
C -1.6481 0.4955 2.0776
C -0.7126 0.4254 1.0167
H 1.3248 -0.4838 -0.1100
H 3.4995 -0.9991 -0.2913
H 5.5410 -1.1715 -1.6514
H 5.4731 -0.6285 -4.0730
H 3.3360 0.0887 -5.0957
H 1.2868 0.2615 -3.7328
H -2.7304 -0.5962 -1.4913
H -4.4060 -0.5205 0.3329
H -4.9611 -0.0632 2.6995
H -4.2588 0.6559 4.9474
H -1.8965 1.2795 5.3790
H -0.2387 1.1845 3.5611
H 0.3058 0.7363 1.2172

Rotational constants (GHz): 1.174, 0.159, 0.142

Cc1c(O)cccc1N[C@@H](c1ccccc1)P(C)C, C16H20NOP

39
Cc1c(O)cccc1N[C@@H](c1ccccc1)P(C)C C16H20NOP
C -2.3949 2.1080 1.9299
C -2.6198 0.7581 1.3154
C -3.8921 0.2007 1.2450
O -4.9251 0.9298 1.7726
C -4.1167 -1.0452 0.6645
C -3.0408 -1.7491 0.1479
C -1.7537 -1.2308 0.2099
C -1.5410 0.0206 0.7938
N -0.2706 0.5999 0.8572
C 0.9153 -0.2025 0.6199
C 1.1339 -0.4986 -0.8401
C 0.7252 0.3971 -1.8282
C 0.9697 0.1285 -3.1694
C 1.6244 -1.0404 -3.5449
C 2.0238 -1.9452 -2.5679
C 1.7759 -1.6761 -1.2260
P 2.3297 0.7197 1.4436
C 3.6993 -0.4748 1.2172
C 2.7874 1.9508 0.1651
H -1.8056 2.0365 2.8482
H -3.3398 2.5777 2.1815
H -1.8535 2.7600 1.2427
H -5.7363 0.4336 1.6490
H -5.1191 -1.4517 0.6221
H -3.2030 -2.7152 -0.3086
H -0.9313 -1.7905 -0.2065
H -0.1669 1.2209 1.6453
H 0.8641 -1.1590 1.1609
H 0.1990 1.2950 -1.5351
H 0.6418 0.8303 -3.9235
H 1.8115 -1.2485 -4.5886
H 2.5184 -2.8643 -2.8492
H 2.0693 -2.3956 -0.4714
H 3.8263 -0.7679 0.1749
H 4.6176 -0.0030 1.5662
H 3.5264 -1.3614 1.8263
H 3.6456 2.5129 0.5335
H 3.0403 1.4894 -0.7893
H 1.9656 2.6500 0.0161

Rotational constants (GHz): 0.527, 0.225, 0.184